Isomers (calculated, isolated molecules, 298.15 K)

C3H9N2O2P (±1.5 kJ/mol)

isomer: relative enthalpy (kJ/mol)
- CN(C)[P@@H]C[N+](=O)[O-]: 259
- CP(C)NC(=O)NO: 0

C6H12O2 (±0.8 kJ/mol)

- CO/C=C(/C)CCO: 2
- CO/C=C(\C)CCO: 0

C9H17NOS (±0.9 kJ/mol)

- CS[C@]1(C)CC[C@H](/C=N\O)CC1: 12
- CS[C@]1(C)CC[C@@H](/C=N/O)CC1: 5
- CS[C@]1(C)CC[C@H](/C=N/O)CC1: 0

C6H13FN2O (±1.9 kJ/mol)

- CCCNC(=O)[C@@H](N)CF: 48
- NC[C@@H](CCF)CC(N)=O: 39
- CC(C)CNC(=O)NCF: 13
- CC(C)(C)NC(=O)NCF: 0

C12H22O (±1 kJ/mol)

- C=C[C@@H](OC/C=C\CC)C(C)(C)C: 3
- C=C[C@@H](OC/C=C/CC)C(C)(C)C: 0

C5H9NO4 (±1.9 kJ/mol)

- CC(=O)C[C@@H](O)C[N+](=O)[O-]: 82
- CC(=O)OCCC[N+](=O)[O-]: 47
- O=C(O)CCCC[N+](=O)[O-]: 15
- CC(=O)OOC(=O)CCN: 13
- C[C@@H](CC(=O)O)C[N+](=O)[O-]: 10
- CC(=O)NCOOC(C)=O: 0